Relaxed molecules: computed positions (Å); atoms in the order of the SMILES, hydrogens last

CC(=O)N[C@@H]1CS1

Bonds of each atom but hydrogen, with their lengths:
C1: C2 1.506, H8 1.087, H9 1.087, H10 1.087
C2: C1 1.506, O3 1.218, N4 1.362
O3: C2 1.218
N4: C2 1.362, C5 1.428, H11 1.004
C5: N4 1.428, C6 1.478, S7 1.799, H12 1.080
C6: C5 1.478, S7 1.820, H13 1.080, H14 1.080
S7: C5 1.799, C6 1.820

Double bond: C2=O3

Angles: C1–C2–O3 123°, C1–C2–N4 116°, O3–C2–N4 121°, C2–N4–C5 120°, N4–C5–C6 119°, N4–C5–S7 116°, C6–C5–S7 67°, C5–C6–S7 65°, C5–S7–C6 48°

atom x y z
C1 1.178 -1.227 -1.656
C2 0.684 -0.811 -0.295
O3 0.696 -1.559 0.666
N4 0.217 0.465 -0.197
C5 -0.252 0.960 1.058
C6 -1.682 0.810 1.402
S7 -1.165 2.509 1.002
H8 2.207 -1.565 -1.559
H9 1.127 -0.430 -2.393
H10 0.582 -2.070 -1.996
H11 0.204 1.076 -0.993
H12 0.463 0.862 1.862
H13 -1.945 0.642 2.436
H14 -2.313 0.338 0.663

Cc1ccc(/N=C\C=C/CF)cc1

Bonds of each atom but hydrogen, with their lengths:
C1: C2 1.503, H14 1.087, H15 1.089, H16 1.090
C2: C1 1.503, C3 1.396, C13 1.391
C3: C2 1.396, C4 1.387, H17 1.083
C4: C3 1.387, C5 1.393, H18 1.082
C5: C4 1.393, N6 1.414, C12 1.391
N6: C5 1.414, C7 1.279
C7: N6 1.279, C8 1.462, H19 1.086
C8: C7 1.462, C9 1.342, H20 1.081
C9: C8 1.342, C10 1.491, H21 1.084
C10: C9 1.491, F11 1.389, H22 1.091, H23 1.087
F11: C10 1.389
C12: C5 1.391, C13 1.393, H24 1.082
C13: C2 1.391, C12 1.393, H25 1.081

Double bonds: N6=C7, C8=C9
Aromatic bonds: C2:C3, C2:C13, C3:C4, C4:C5, C5:C12, C12:C13

Angles: C1–C2–C3 121°, C1–C2–C13 121°, C3–C2–C13 118°, C2–C3–C4 121°, C3–C4–C5 120°, C4–C5–N6 119°, C4–C5–C12 119°, N6–C5–C12 121°, C5–N6–C7 120°, N6–C7–C8 127°, C7–C8–C9 125°, C8–C9–C10 127°, C9–C10–F11 109°, C5–C12–C13 120°, C2–C13–C12 121°

atom x y z
C1 -0.117 4.029 -1.674
C2 0.048 2.550 -1.461
C3 1.320 1.983 -1.363
C4 1.489 0.617 -1.188
C5 0.377 -0.215 -1.076
N6 0.569 -1.610 -0.949
C7 0.288 -2.192 0.155
C8 -0.182 -1.556 1.385
C9 -0.421 -2.206 2.534
C10 -0.261 -3.667 2.787
F11 -1.336 -4.110 3.547
C12 -0.898 0.333 -1.177
C13 -1.053 1.704 -1.370
H14 -1.167 4.311 -1.656
H15 0.295 4.335 -2.635
H16 0.399 4.597 -0.900
H17 2.193 2.620 -1.435
H18 2.479 0.185 -1.132
H19 0.443 -3.267 0.171
H20 -0.315 -0.484 1.358
H21 -0.744 -1.639 3.399
H22 0.642 -3.861 3.367
H23 -0.236 -4.262 1.878
H24 -1.763 -0.314 -1.113
H25 -2.049 2.117 -1.450